# Electron affinities of radicals (computed, isolated molecules, 298.15 K, from a machine-learned potential, ±2 kJ/mol)

radical,anion,electron affinity (kJ/mol)
C=CC[N]Cc1ccccc1,C=CC[N-]Cc1ccccc1,112